Distorted molecules, calculated positions (Å), relaxed positions (Å), forces (kJ/mol/Å, ±0.9) and work on the way back, half of force times distance (kJ/mol). Atoms in the order of the SMILES, hydrogens last

NC(=O)[C@H]1CC[C@@H]1C(F)(F)F

| atom | x (Å) | y (Å) | z (Å) | x0 (Å) | y0 (Å) | z0 (Å) | Fx (kJ/mol/Å) | Fy (kJ/mol/Å) | Fz (kJ/mol/Å) | work (kJ/mol) |
| --- | --- | --- | --- | --- | --- | --- | --- | --- | --- | --- |
| N1 | 1.462 | -1.019 | -2.144 | 1.520 | -1.059 | -2.102 | 37.3 | -177.4 | 156.6 | 7.9 |
| C2 | 0.883 | 0.030 | -1.472 | 0.900 | 0.020 | -1.558 | 9.4 | 145.0 | -927.3 | 39.2 |
| O3 | 0.565 | 0.985 | -2.278 | 0.633 | 1.016 | -2.202 | 48.5 | -139.3 | 336.1 | 12.3 |
| C4 | 0.609 | -0.083 | -0.130 | 0.583 | -0.073 | -0.086 | -104.7 | -121.6 | 455.4 | 10.8 |
| C5 | 1.013 | 1.117 | 0.752 | 1.014 | 1.129 | 0.791 | 14.8 | -14.3 | 32.7 | 0.6 |
| C6 | -0.304 | 1.010 | 1.436 | -0.353 | 1.064 | 1.507 | -258.6 | 241.4 | 339.6 | 24.9 |
| C7 | -0.894 | 0.253 | 0.320 | -0.876 | 0.262 | 0.300 | 292.1 | -176.6 | 43.9 | 1.4 |
| C8 | -1.763 | -0.859 | 0.567 | -1.795 | -0.891 | 0.553 | -145.6 | -267.7 | -77.4 | 7.2 |
| F9 | -1.934 | -1.635 | -0.585 | -2.004 | -1.603 | -0.565 | -47.2 | 143.0 | 80.2 | 4.7 |
| F10 | -1.249 | -1.753 | 1.393 | -1.303 | -1.742 | 1.466 | 15.4 | -11.8 | 116.2 | 3.8 |
| F11 | -2.975 | -0.477 | 1.057 | -2.988 | -0.486 | 1.001 | 89.9 | -41.5 | -64.0 | 1.4 |
| H12 | 1.573 | -1.068 | -3.156 | 1.659 | -1.068 | -3.096 | -33.7 | 59.4 | 73.1 | 0.7 |
| H13 | 1.541 | -1.914 | -1.643 | 1.594 | -1.921 | -1.596 | 8.9 | 76.1 | -54.2 | -1.3 |
| H14 | 0.938 | -1.075 | 0.368 | 0.895 | -1.020 | 0.352 | -44.3 | 156.7 | -93.8 | 6.0 |
| H15 | 1.064 | 2.059 | 0.232 | 1.098 | 2.017 | 0.169 | 33.6 | -0.6 | -45.7 | 2.0 |
| H16 | 1.847 | 0.934 | 1.387 | 1.911 | 1.003 | 1.391 | 81.4 | 13.7 | 20.3 | 3.1 |
| H17 | -0.357 | 0.446 | 2.390 | -0.311 | 0.446 | 2.401 | 51.0 | 9.3 | -56.7 | 0.9 |
| H18 | -0.883 | 1.985 | 1.695 | -0.854 | 2.000 | 1.732 | 109.8 | -136.7 | -49.7 | -0.4 |
| H19 | -1.313 | 0.834 | -0.368 | -1.323 | 0.905 | -0.456 | -157.9 | 242.6 | -285.0 | 21.9 |

Sum of the work: 147.1 kJ/mol. Energy above the relaxed shape: 142.4 kJ/mol

C=C[C@H](S/C=C/C1CC1)C(=O)O

| atom | x (Å) | y (Å) | z (Å) | x0 (Å) | y0 (Å) | z0 (Å) | Fx (kJ/mol/Å) | Fy (kJ/mol/Å) | Fz (kJ/mol/Å) | work (kJ/mol) |
| --- | --- | --- | --- | --- | --- | --- | --- | --- | --- | --- |
| C1 | -0.626 | 0.929 | 2.230 | -0.614 | 0.941 | 2.279 | 60.9 | 120.8 | 75.1 | 2.9 |
| C2 | -1.275 | -0.188 | 1.968 | -1.266 | -0.181 | 1.977 | -60.3 | 64.9 | -75.9 | -0.4 |
| C3 | -2.282 | -0.325 | 0.881 | -2.277 | -0.370 | 0.892 | 71.9 | -219.1 | 69.6 | 5.5 |
| S4 | -1.659 | -1.568 | -0.339 | -1.681 | -1.564 | -0.367 | -0.9 | -10.7 | -17.2 | 0.2 |
| C5 | -0.153 | -0.811 | -0.864 | -0.197 | -0.777 | -0.874 | -199.8 | 172.2 | 17.1 | 7.2 |
| C6 | 0.953 | -1.486 | -1.025 | 0.946 | -1.456 | -1.007 | 190.7 | 200.7 | -98.0 | 1.5 |
| C7 | 2.235 | -0.858 | -1.517 | 2.211 | -0.865 | -1.498 | 2.2 | 49.9 | 65.4 | 0.4 |
| C8 | 3.234 | -0.307 | -0.477 | 3.190 | -0.304 | -0.495 | -380.7 | 76.8 | -132.5 | 9.7 |
| C9 | 2.483 | 0.649 | -1.437 | 2.456 | 0.612 | -1.434 | -15.4 | -198.7 | 98.8 | 4.0 |
| C10 | -2.687 | 0.861 | 0.155 | -2.722 | 0.877 | 0.173 | -210.9 | 112.0 | -41.1 | 4.2 |
| O11 | -2.022 | 1.748 | -0.294 | -2.004 | 1.743 | -0.257 | 66.1 | 16.7 | -17.2 | 0.2 |
| O12 | -4.059 | 0.887 | 0.034 | -4.060 | 0.904 | 0.026 | 69.6 | -11.2 | 5.1 | -0.2 |
| H13 | -0.783 | 1.904 | 1.738 | -0.768 | 1.860 | 1.733 | 6.4 | -85.4 | 8.1 | 1.9 |
| H14 | 0.065 | 0.922 | 3.067 | 0.100 | 0.945 | 3.090 | 3.0 | 9.6 | -13.8 | 0.0 |
| H15 | -1.112 | -1.073 | 2.537 | -1.060 | -1.088 | 2.532 | 18.0 | -52.2 | 26.2 | 0.8 |
| H16 | -3.147 | -0.864 | 1.282 | -3.163 | -0.864 | 1.288 | -4.1 | 32.3 | -21.2 | 0.0 |
| H17 | -0.294 | 0.265 | -1.102 | -0.277 | 0.270 | -1.132 | 42.8 | -79.1 | 15.7 | -0.1 |
| H18 | 0.965 | -2.488 | -0.807 | 0.971 | -2.505 | -0.733 | 17.4 | -225.4 | 52.4 | 3.9 |
| H19 | 2.698 | -1.366 | -2.347 | 2.662 | -1.387 | -2.332 | 2.8 | -6.2 | -12.7 | -0.1 |
| H20 | 4.207 | -0.450 | -0.696 | 4.243 | -0.476 | -0.661 | 291.7 | -49.1 | -24.8 | 5.5 |
| H21 | 2.865 | -0.345 | 0.518 | 2.878 | -0.302 | 0.539 | 12.3 | 6.9 | 64.4 | 0.9 |
| H22 | 1.690 | 1.231 | -1.017 | 1.681 | 1.234 | -1.010 | -15.8 | 30.4 | 11.9 | 0.2 |
| H23 | 3.031 | 1.076 | -2.235 | 3.012 | 1.064 | -2.240 | 38.4 | 37.4 | -48.0 | -0.5 |
| H24 | -4.251 | 1.684 | -0.472 | -4.261 | 1.696 | -0.488 | -6.5 | 6.7 | -7.2 | 0.1 |

Sum of the work: 48.0 kJ/mol. Energy above the relaxed shape: 47.2 kJ/mol